# Isomers, computed (gas phase, 298.15 K)

## C12H17N (±0.01 eV)

isomer: relative enthalpy (eV)
- C/C(=C/Cc1ccccc1)N(C)C: 0.092
- C/C(=C\Cc1ccccc1)N(C)C: 0.000

## C13H14S (±0.01 eV)

- C=C/C=C/S[C@H](C=C)c1ccccc1: 0.000
- C=C/C=C\S[C@H](C=C)c1ccccc1: 0.004

## C11H14FNO2 (±0.03 eV)

- CC(=O)O[C@H](CCF)c1ccc(N)cc1: 0.000
- CC(=O)CC[C@](N)(O)c1ccc(F)cc1: 0.192

## C14H15N3OS (±0.013 eV)

- CCC(=O)[C@H]1c2ncsc2N[C@@H]1Cc1ccccn1: 0.000
- CCC(=O)[C@H]1c2ncsc2N[C@H]1Cc1ccccn1: 0.018